Vibrations, computed (gas phase, harmonic)

**CS(=O)(=O)CNC(=O)c1cccc(C#N)c1, C10H10N2O3S**

Harmonic vibrations (cm^-1): 23, 38, 40, 79, 97, 126, 165, 177, 192, 220, 250, 292, 336, 339, 382, 395, 434, 455, 464, 498, 525, 537, 564, 593, 676, 694, 700, 748, 763, 808, 833, 885, 923, 960, 964, 972, 1011, 1014, 1016, 1076, 1114, 1163, 1176, 1188, 1227, 1246, 1305, 1313, 1337, 1347, 1359, 1382, 1441, 1451, 1454, 1459, 1515, 1556, 1630, 1651, 1739, 2284, 3066, 3083, 3164, 3172, 3186, 3200, 3200, 3212, 3220, 3629
Zero-point energy: 506.8 kJ/mol
Entropy at 298.15 K (vibrations below 60 cm^-1 counted as 60): 520.9 J/(mol K)
Rotational constants (GHz): 1.008, 0.224, 0.199

**C=CC[C@H](C=O)CC(N)=O, C7H11NO2**

Harmonic vibrations (cm^-1): 42, 81, 82, 116, 143, 182, 228, 252, 349, 389, 412, 434, 462, 548, 611, 645, 694, 754, 838, 871, 893, 917, 939, 962, 1022, 1034, 1047, 1123, 1139, 1150, 1220, 1247, 1282, 1319, 1332, 1350, 1380, 1410, 1426, 1460, 1485, 1493, 1630, 1693, 1756, 1770, 2935, 3007, 3028, 3074, 3077, 3138, 3140, 3172, 3235, 3575, 3720
Zero-point energy: 458.8 kJ/mol
Entropy at 298.15 K (vibrations below 60 cm^-1 counted as 60): 430.3 J/(mol K)
Rotational constants (GHz): 1.712, 1.043, 0.720

**C1C[C@H]2CCC[C@]23COCC[C@H]3C1, C12H20O**

Harmonic vibrations (cm^-1): 84, 132, 155, 204, 230, 264, 312, 329, 365, 367, 414, 423, 472, 508, 530, 589, 620, 713, 741, 784, 834, 865, 872, 873, 902, 906, 923, 938, 976, 989, 1008, 1015, 1037, 1050, 1058, 1087, 1095, 1122, 1135, 1160, 1170, 1179, 1199, 1214, 1238, 1246, 1248, 1261, 1284, 1297, 1304, 1311, 1323, 1335, 1339, 1351, 1369, 1374, 1381, 1386, 1389, 1396, 1412, 1418, 1484, 1489, 1494, 1495, 1499, 1502, 1508, 1514, 1526, 2954, 2967, 2973, 3013, 3016, 3022, 3024, 3030, 3051, 3059, 3064, 3067, 3068, 3075, 3078, 3085, 3098, 3105, 3105, 3120
Zero-point energy: 801.5 kJ/mol
Entropy at 298.15 K (vibrations below 60 cm^-1 counted as 60): 419.3 J/(mol K)
Rotational constants (GHz): 1.148, 0.839, 0.587

**C1C[C@H]2CCC[C@]23COCC[C@@H]3C1, C12H20O**

Harmonic vibrations (cm^-1): 61, 136, 192, 204, 211, 264, 286, 322, 381, 387, 415, 445, 467, 522, 540, 556, 590, 644, 724, 813, 856, 864, 882, 892, 901, 908, 924, 948, 974, 990, 1010, 1014, 1035, 1047, 1072, 1088, 1102, 1112, 1132, 1148, 1157, 1172, 1200, 1214, 1239, 1248, 1261, 1270, 1276, 1302, 1314, 1319, 1332, 1340, 1349, 1354, 1368, 1372, 1375, 1377, 1394, 1397, 1401, 1420, 1482, 1492, 1492, 1496, 1497, 1502, 1510, 1514, 1519, 2971, 2986, 2991, 3012, 3021, 3023, 3026, 3028, 3033, 3039, 3040, 3070, 3074, 3080, 3081, 3090, 3092, 3099, 3105, 3107
Zero-point energy: 801.4 kJ/mol
Entropy at 298.15 K (vibrations below 60 cm^-1 counted as 60): 421.0 J/(mol K)
Rotational constants (GHz): 1.108, 0.856, 0.598

**C1C[C@H]2CCC[C@@]23COCC[C@@H]3C1, C12H20O**

Harmonic vibrations (cm^-1): 129, 148, 167, 204, 225, 246, 275, 326, 358, 372, 421, 470, 487, 521, 553, 565, 615, 644, 746, 775, 789, 853, 870, 888, 890, 903, 941, 943, 980, 994, 998, 1023, 1038, 1045, 1058, 1063, 1108, 1140, 1149, 1155, 1178, 1185, 1197, 1216, 1218, 1230, 1254, 1268, 1276, 1292, 1304, 1308, 1320, 1325, 1342, 1354, 1358, 1361, 1369, 1385, 1399, 1412, 1444, 1454, 1488, 1490, 1494, 1502, 1507, 1511, 1513, 1517, 1527, 2943, 2969, 2973, 2984, 3032, 3033, 3036, 3043, 3044, 3051, 3067, 3068, 3078, 3084, 3092, 3094, 3104, 3107, 3112, 3125
Zero-point energy: 802.2 kJ/mol
Entropy at 298.15 K (vibrations below 60 cm^-1 counted as 60): 415.5 J/(mol K)
Rotational constants (GHz): 1.055, 0.877, 0.605